**Computed reaction thermochemistry (isolated molecules, 298.15 K, ±2 kJ/mol)**

reaction: type; reaction enthalpy (kJ/mol); ΔG (kJ/mol)
CC=CC=[N+]=[N-] + Br → CCC(Br)C=[N+]=[N-]: addition of hydrogen bromide to the C=C bond; -55; -10
CC=CC=[N+]=[N-] + C → C=CC=[N+]=[N-] + CC: exchange of groups with methane; 20; 17
CC=CC=[N+]=[N-] + O → CCC(O)C=[N+]=[N-]: addition of water to the C=C bond; -24; 22
CC=CC=[N+]=[N-] + Cl → CCC(Cl)C=[N+]=[N-]: addition of hydrogen chloride to the C=C bond; -44; 1
CC=CC=[N+]=[N-] + C=CC=C → CC1CC=CCC1C=[N+]=[N-]: Diels-Alder reaction with 1,3-butadiene; -145; -83
CC=CC=[N+]=[N-] + Br → CC(Br)CC=[N+]=[N-]: addition of hydrogen bromide to the C=C bond; -54; -9
CC=CC=[N+]=[N-] + [H][H] → CCCC=[N+]=[N-]: hydrogenation of the C=C bond; -98; -62
CC=CC=[N+]=[N-] + Cl → CC(Cl)CC=[N+]=[N-]: addition of hydrogen chloride to the C=C bond; -46; -2
CC#CCOC(=O)OC + C → C#CC + CCOC(=O)OC: exchange of groups with methane; 7; 5
CC#CCOC(=O)OC + O → CC#CCOC(=O)O + CO: hydrolysis of the C(=O)-O bond; 19; 15
CC#CCOC(=O)OC + ClCl → COC(=O)OCC#CCCl + Cl: chlorination of a saturated carbon; -99; -95
CC#CCOC(=O)OC + C → C#CCOC(=O)OC + CC: exchange of groups with methane; 32; 32
CC#CCOC(=O)OC + ClCl → CC#CCOC(=O)OCCl + Cl: chlorination of a saturated carbon; -118; -114
CC#CCOC(=O)OC + [H][H] → CC=CCOC(=O)OC: hydrogenation of the C#C bond to C=C; -174; -133
CC#CCOC(=O)OC + O → CC#CCO + COC(=O)O: hydrolysis of the C(=O)-O bond; 12; 5
Cc1nc(C(N)=O)co1 + O[N+](=O)[O-] → Cc1nc(C(N)=O)c([N+](=O)[O-])o1 + O: nitration of the aromatic ring with nitric acid; -67; -60
Cc1nc(C(N)=O)co1 + ClCl → Cc1nc(C(N)=O)c(Cl)o1 + Cl: chlorination of the aromatic ring; -101; -100
Cc1nc(C(N)=O)co1 + ClCl → NC(=O)c1coc(CCl)n1 + Cl: chlorination of a saturated carbon; -97; -95
Cc1nc(C(N)=O)co1 + C → Cc1coc(C)n1 + NC=O: exchange of groups with methane; 41; 30
Cc1nc(C(N)=O)co1 + O → Cc1nc(C(=O)O)co1 + N: hydrolysis of the C(=O)-N bond; 19; 21
CC(C)C(C)CC(=O)O → CC(C)C(C)C + O=C=O: loss of carbon dioxide; -27; -70
CC(C)C(C)CC(=O)O + CO → COC(=O)CC(C)C(C)C + O: esterification with methanol; -20; -15
CC(C)C(C)CC(=O)O + C → CC + CC(C)CCC(=O)O: exchange of groups with methane; 12; 8
CC(C)C(C)CC(=O)O + C → CC(=O)O + CC(C)C(C)C: exchange of groups with methane; 11; 2
CC(C)C(C)CC(=O)O + CN → CNC(=O)CC(C)C(C)C + O: condensation of the acid with methylamine; -26; -24
CC(C)C(C)CC(=O)O + ClCl → CC(C)C(C)(Cl)CC(=O)O + Cl: chlorination of a saturated carbon; -133; -128
CC(C)C(C)CC(=O)O + ClCl → CC(CCl)C(C)CC(=O)O + Cl: chlorination of a saturated carbon; -118; -114
CC(C)ON=O + O → CC(C)O + O=NO: hydrolysis of the nitrite; 24; 21
CC(C)ON=O + ClCl → CC(C)(Cl)ON=O + Cl: chlorination of a saturated carbon; -129; -124
CC(C)ON=O + C → CC + CCON=O: exchange of groups with methane; 27; 23
CC(C)ON=O + ClCl → CC(CCl)ON=O + Cl: chlorination of a saturated carbon; -113; -111
CSN=CC=CO + [H][H] → CSN=CCCO: hydrogenation of the C=C bond; -70; -36
CSN=CC=CO + C → C=NSC + CC=CO: exchange of groups with methane; 77; 62
CSN=CC=CO + BrBr → CSN=CC(Br)C(O)Br: addition of bromine to the C=C bond; -68; -23
CSN=CC=CO + Cl → CSN=CCC(O)Cl: addition of hydrogen chloride to the C=C bond; -26; 17
CSN=CC=CO + Br → CSN=CC(Br)CO: addition of hydrogen bromide to the C=C bond; -17; 25
CSN=CC=CO + Br → CSN=CCC(O)Br: addition of hydrogen bromide to the C=C bond; -33; 11
CSN=CC=CO + O → CSN=CC(O)CO: addition of water to the C=C bond; 5; 50
CSN=CC=CO + C → C=CO + CC=NSC: exchange of groups with methane; 58; 46